Calculated geometry (isolated molecules, Å, at the energy minimum)

18
C7H7N3O
C -0.367 0.133 -0.405
H -0.524 -5.703 0.076
N -1.407 -1.461 -1.306
C 0.897 1.905 0.719
H -0.487 2.129 -0.783
N -0.015 1.463 -0.199
C -0.567 -3.453 -0.208
C -0.596 -2.048 -0.394
N -1.286 -0.125 -1.332
C -0.549 -4.650 -0.060
C 1.081 3.401 0.758
H 0.631 3.912 -0.090
H 0.637 3.779 1.677
O 1.505 1.156 1.458
C 0.108 -1.031 0.225
H 2.146 3.614 0.789
H -2.050 -1.915 -1.927
H 0.844 -1.108 1.000
SMILES: C#Cc1cc(NC(C)=O)n[nH]1